Relaxed molecules, calculated positions (bohr). Atoms in the order of the SMILES, hydrogens last

COC(C)(OC)[S@](C)=O

atom x y z
C1 0.152 -1.765 -3.886
O2 0.790 0.090 -2.046
C3 -0.442 -0.220 0.273
C4 -0.001 -2.718 1.578
O5 -3.048 0.059 0.089
C6 -3.937 2.373 -0.956
S7 0.833 2.469 2.187
C8 4.074 1.467 2.239
O9 -0.177 2.116 4.776
H10 1.056 -1.174 -5.630
H11 0.860 -3.621 -3.344
H12 -1.885 -1.865 -4.159
H13 -0.387 -2.485 3.587
H14 1.935 -3.353 1.307
H15 -1.297 -4.121 0.819
H16 -5.938 2.094 -1.300
H17 -3.687 3.930 0.368
H18 -2.974 2.812 -2.722
H19 4.760 1.286 0.312
H20 4.213 -0.305 3.269
H21 5.104 2.934 3.242

Angles: C1–O2–C3 114°, O2–C3–C4 116°, O2–C3–O5 113°, O2–C3–S7 103°, C4–C3–O5 106°, C4–C3–S7 111°, O5–C3–S7 108°, C3–O5–C6 117°, C3–S7–C8 97°, C3–S7–O9 106°, C8–S7–O9 107°

CN(C)CCCC(=O)N=[N+]=[N-]

atom x y z
C1 -3.944 -1.591 0.728
N2 -1.244 -1.114 0.640
C3 -0.034 -2.078 2.904
C4 -0.109 -2.165 -1.635
C5 2.339 -0.823 -2.318
C6 1.891 1.942 -3.008
C7 0.818 3.512 -0.896
O8 -1.037 4.820 -1.031
N9 2.408 3.417 1.299
N10 1.441 4.544 3.120
N11 0.676 5.500 4.859
H12 -4.736 -0.733 2.421
H13 -4.389 -3.624 0.756
H14 -4.848 -0.739 -0.911
H15 1.980 -1.666 2.870
H16 -0.844 -1.159 4.559
H17 -0.287 -4.132 3.109
H18 -1.450 -1.914 -3.182
H19 0.218 -4.212 -1.438
H20 3.690 -0.943 -0.768
H21 3.198 -1.772 -3.935
H22 0.587 2.107 -4.590
H23 3.680 2.816 -3.553

Angles: C1–N2–C3 110°, C1–N2–C4 111°, C3–N2–C4 111°, N2–C4–C5 112°, C4–C5–C6 112°, C5–C6–C7 114°, C6–C7–O8 126°, C6–C7–N9 111°, O8–C7–N9 123°, C7–N9–N10 112°, N9–N10–N11 176°

N#CC[C@H](Br)CCc1ccccc1

atom x y z
N1 -4.761 3.968 -4.147
C2 -2.961 2.949 -4.847
C3 -0.671 1.618 -5.653
C4 0.479 0.152 -3.449
Br5 3.668 -1.278 -4.647
C6 -1.240 -1.910 -2.455
C7 -0.223 -3.266 -0.113
C8 0.324 -1.466 2.020
C9 2.803 -0.864 2.681
C10 3.303 0.870 4.595
C11 1.321 2.028 5.871
C12 -1.160 1.441 5.228
C13 -1.650 -0.293 3.319
H14 -1.148 0.331 -7.187
H15 0.673 2.996 -6.378
H16 1.029 1.440 -1.944
H17 -3.042 -1.011 -1.983
H18 -1.605 -3.272 -3.962
H19 1.491 -4.297 -0.606
H20 -1.622 -4.658 0.483
H21 4.349 -1.758 1.683
H22 5.235 1.313 5.085
H23 1.705 3.377 7.357
H24 -2.711 2.331 6.217
H25 -3.586 -0.740 2.831

Angles: N1–C2–C3 178°, C2–C3–C4 111°, C3–C4–Br5 107°, C3–C4–C6 113°, Br5–C4–C6 111°, C4–C6–C7 114°, C6–C7–C8 112°, C7–C8–C9 121°, C7–C8–C13 120°, C9–C8–C13 119°, C8–C9–C10 121°, C9–C10–C11 120°, C10–C11–C12 120°, C11–C12–C13 120°, C8–C13–C12 121°

C4 [C@H]: H16, Br5, C6 anticlockwise seen from C3